**Electron affinities of radicals (calculated, gas phase, 298.15 K, ±0.4 kcal/mol)**

| radical | anion | electron affinity (kcal/mol) |
| --- | --- | --- |
| [O]CCC=NCC1CC1 | [O-]CCC=NCC1CC1 | 50.2 |
| [O]CC=NCO | [O-]CC=NCO | 51.7 |
| [O]CN=Cc1ccco1 | [O-]CN=Cc1ccco1 | 56.4 |
| [O]CC=NCC(F)F | [O-]CC=NCC(F)F | 58.3 |
| [O]CN=CCO | [O-]CN=CCO | 59.0 |
| [O]CN=CCCO | [O-]CN=CCCO | 60.6 |
| [O]CN=CC(F)F | [O-]CN=CC(F)F | 62.4 |
| [O]CCC=NCO | [O-]CCC=NCO | 66.0 |